Binding of pairs of molecules, computed (gas phase, best geometry found, against the relaxed molecules far apart, ±0.1 kcal/mol)

pair                                                  energy gained on contact (kcal/mol)
naphthalene (c1ccc2ccccc2c1) with isobutane (CC(C)C)  4.1
CO/C=C/CCl with chloroform (ClC(Cl)Cl)                5.7
[C-]#[N+]CBr with phenol (Oc1ccccc1)                  6.1